Computed proton affinities (isolated molecules, 298.15 K, ±2 kJ/mol)

**NCCC(O)(O)OC(F)(F)F**

ion formed: atom; proton affinity (kJ/mol)
- [NH3+]CCC(O)(O)OC(F)(F)F: N; 901

**Nc1ccc(CC(O)(O)C(=O)O)cc1**

- [NH3+]c1ccc(CC(O)(O)C(=O)O)cc1: N; 889
- Nc1ccc(CC(O)(O)C(O)=[OH+])cc1: O; 846
- Nc1ccc(CC(O)([OH2+])C(=O)O)cc1: O; 828

**Nc1ccc(CC(O)(O)C(F)(F)F)cc1**

- [NH3+]c1ccc(CC(O)(O)C(F)(F)F)cc1: N; 874
- Nc1ccc(CC(O)([OH2+])C(F)(F)F)cc1: O; 784

**Nc1ccc(CC(O)(O)CC(=O)O)cc1**

- [NH3+]c1ccc(CC(O)(O)CC(=O)O)cc1: N; 890
- Nc1ccc(CC(O)(O)CC(O)=[OH+])cc1: O; 882
- Nc1ccc(CC(O)(O)CC(=O)[OH2+])cc1: O; 811

**O=C(O)C(O)(O)C[SiH3]**

- OC(=[OH+])C(O)(O)C[SiH3]: O; 812
- O=C([OH2+])C(O)(O)C[SiH3]: O; 729

**O=C(O)CCC(O)(O)c1ccc([N+](=O)[O-])cc1**

- O=[N+]([O-])c1ccc(C(O)(O)CCC(O)=[OH+])cc1: O; 853
- O=C([OH2+])CCC(O)(O)c1ccc([N+](=O)[O-])cc1: O; 770

**O=C(O)CCC(O)(O)c1ccncc1**

- O=C(O)CCC(O)(O)c1cc[nH+]cc1: N; 959
- OC(=[OH+])CCC(O)(O)c1ccncc1: O; 863
- O=C([OH2+])CCC(O)(O)c1ccncc1: O; 773

**OB(O)C(O)(O)CBr**

- OB([OH2+])C(O)(O)CBr: O; 760